Geometry and vibrations, calculated (isolated molecules, Å, at the energy minimum)

**C#CC1CCN(S(C)(=O)=O)CC1, C8H13NO2S**

Frequencies (harmonic, cm-1): 52, 62, 123, 137, 195, 220, 220, 274, 276, 336, 344, 383, 434, 443, 467, 523, 537, 559, 650, 652, 661, 708, 792, 822, 832, 921, 930, 967, 978, 980, 1030, 1061, 1086, 1113, 1138, 1160, 1199, 1223, 1259, 1266, 1335, 1350, 1353, 1364, 1365, 1394, 1394, 1407, 1427, 1463, 1470, 1477, 1490, 1503, 1514, 2166, 2988, 2988, 3051, 3055, 3060, 3065, 3110, 3112, 3139, 3140, 3166, 3167, 3460
Zero-point energy: 130.1 kcal/mol
Entropy at 298.15 K (vibrations below 60 cm^-1 counted as 60): 449.3 J/(mol K)
Rotational constants (GHz): 1.690, 0.514, 0.514

25
C#CC1CCN(S(C)(=O)=O)CC1
C 1.8230 1.4109 -1.2109
H -2.1748 -1.4870 -1.4639
H -3.7162 -1.5579 -0.5721
H 0.4408 -2.2142 -0.1095
H 2.1437 -0.9992 1.1630
C -2.7579 -1.0522 -0.6564
C -0.4951 0.9243 0.6936
H 2.9433 1.1991 0.5266
S -1.9078 -1.3055 0.8738
C 1.9668 0.8885 0.1517
H 0.2746 -0.8506 -1.2366
C 1.6811 1.8290 -2.3334
H 1.5728 2.2052 -3.3203
H 0.8717 2.5411 1.0268
O -2.6424 -0.6184 1.8858
H -1.2459 1.2621 1.4017
H 2.6187 -1.0596 -0.5390
H 1.0986 1.1542 2.0993
H -0.7619 1.2856 -0.3079
N -0.4695 -0.5414 0.7213
H -2.9086 0.0135 -0.8077
O -1.6315 -2.7015 0.9793
C 0.5037 -1.1341 -0.2012
C 0.8775 1.4527 1.0739
C 1.8952 -0.6446 0.1621

**C=C[C@@H](C=O)/C=C/[SiH3], C6H10OSi**

Frequencies (harmonic, cm-1): 57, 72, 77, 109, 128, 158, 258, 279, 345, 358, 498, 603, 631, 682, 722, 807, 825, 838, 948, 951, 955, 962, 976, 1018, 1024, 1034, 1077, 1176, 1237, 1277, 1293, 1323, 1346, 1414, 1461, 1659, 1688, 1780, 2244, 2249, 2258, 2932, 2995, 3124, 3145, 3156, 3157, 3240
Zero-point energy: 86.6 kcal/mol
Entropy at 298.15 K (vibrations below 60 cm^-1 counted as 60): 422.4 J/(mol K)
Rotational constants (GHz): 2.291, 0.904, 0.678

18
C=C[C@@H](C=O)/C=C/[SiH3]
H -0.1738 -1.2306 3.9195
C -2.1203 0.9304 -1.6206
C 0.5739 -0.5725 0.2681
H 1.9696 -1.4373 2.8374
H -2.7056 1.8374 -1.6628
C -0.8748 0.9328 -1.1501
H 1.4519 -1.2092 0.2721
H -0.5809 -1.1411 -1.4348
H 0.7337 0.0510 -3.1618
H 1.2614 0.6687 3.7736
H -2.5876 0.0185 -1.9686
H -0.8040 0.5293 1.3762
C 1.1059 -0.1231 -2.1364
H -0.4313 1.8573 -0.7966
Si 0.8153 -0.5461 3.0621
C 0.0087 -0.2796 -1.0940
C 0.0712 -0.1140 1.4209
O 2.2867 -0.1720 -1.9041

**CC(=O)c1ncc2c(C=O)occ2c1[Si](C)(C)C, C13H15NO3Si**

Frequencies (harmonic, cm-1): 20, 44, 62, 66, 87, 98, 117, 136, 151, 160, 170, 192, 205, 220, 240, 251, 267, 286, 321, 328, 336, 350, 415, 495, 533, 545, 550, 570, 634, 639, 646, 668, 678, 697, 715, 720, 761, 771, 792, 808, 815, 844, 870, 874, 885, 942, 958, 1000, 1007, 1045, 1101, 1143, 1189, 1229, 1265, 1281, 1288, 1294, 1297, 1332, 1369, 1396, 1410, 1434, 1456, 1456, 1463, 1464, 1470, 1472, 1475, 1484, 1493, 1533, 1576, 1643, 1726, 1747, 2975, 3021, 3029, 3029, 3059, 3094, 3097, 3099, 3115, 3132, 3161, 3161, 3170, 3189, 3324
Zero-point energy: 158.9 kcal/mol
Entropy at 298.15 K (vibrations below 60 cm^-1 counted as 60): 592.7 J/(mol K)
Rotational constants (GHz): 0.605, 0.284, 0.207

33
CC(=O)c1ncc2c(C=O)occ2c1[Si](C)(C)C
C -2.2467 -0.6025 1.0499
H 2.0350 -3.4735 -0.5637
C 0.5709 -1.3808 -2.7577
H 2.8720 -1.9617 -0.1910
H 0.5889 -2.3676 -3.2256
C -3.4657 2.2132 2.8344
O 2.5572 0.1457 -1.2650
H -4.4140 1.7888 3.1992
H 3.8569 2.2656 -1.3526
H -0.6686 -3.7059 -1.2382
C -0.9369 -2.8051 -0.6806
C -0.5136 2.5175 1.2903
C -1.1603 0.2016 0.7500
O -3.1301 0.0654 1.8104
N 0.5872 2.3694 0.6150
C -2.6566 1.3189 2.0320
C 0.8561 1.1610 -0.0020
C 0.0562 0.0303 0.0010
H -0.7065 3.4695 1.7673
H 1.4356 -0.8208 -3.0983
H -0.3331 -0.8771 -3.1061
C 2.1656 1.1624 -0.7228
H -1.0915 -3.1114 0.3545
C 2.9672 2.4297 -0.7532
Si 0.4951 -1.6018 -0.9047
H 1.7126 -2.6521 0.9555
O -3.1271 3.3514 3.0890
H -2.5173 -1.6106 0.8101
H -1.8801 -2.4468 -1.0948
H 2.3698 3.2444 -1.1574
C 1.9278 -2.4892 -0.1024
C -1.4415 1.4494 1.3969
H 3.2357 2.7224 0.2605

**CSc1ccc2ccc(Cl)nc2c1, C10H8ClNS**

Frequencies (harmonic, cm-1): 57, 87, 114, 128, 230, 234, 263, 287, 316, 350, 396, 417, 467, 477, 592, 620, 621, 667, 673, 752, 786, 789, 801, 850, 888, 929, 959, 973, 977, 989, 995, 1090, 1128, 1160, 1170, 1220, 1278, 1308, 1356, 1370, 1407, 1447, 1467, 1476, 1494, 1527, 1598, 1634, 1657, 3049, 3141, 3152, 3177, 3185, 3194, 3223, 3229
Zero-point energy: 97.0 kcal/mol
Entropy at 298.15 K (vibrations below 60 cm^-1 counted as 60): 441.7 J/(mol K)
Rotational constants (GHz): 1.385, 0.323, 0.262

21
CSc1ccc2ccc(Cl)nc2c1
C 2.8644 2.3751 1.0535
H 0.4625 1.5655 1.0325
Cl -4.3815 0.5123 1.3859
H -4.1061 -1.7288 -0.2928
N -1.8514 0.5122 0.8015
H -2.0842 -2.6571 -1.4373
C 0.4853 0.6958 0.3943
C 1.6377 0.2417 -0.2034
C -2.0207 -1.7751 -0.8138
C -3.1325 -1.2761 -0.1935
C -0.7765 -1.1310 -0.6385
S 3.2136 0.9853 -0.0261
H 0.3998 -2.4549 -1.8767
H 2.1539 3.0576 0.5933
C -0.7371 0.0174 0.1846
C 0.4235 -1.5778 -1.2438
H 2.4949 2.0387 2.0191
C -2.9677 -0.1198 0.6032
C 1.5976 -0.9119 -1.0342
H 2.5113 -1.2564 -1.4996
H 3.8132 2.8871 1.1918

**CO[C@@H](Nc1nnn[nH]1)[C@@]12CCC[C@@H]1C[C@@H]2C(=O)c1ccccc1, C17H21N5O2**

Frequencies (harmonic, cm-1): 18, 31, 34, 47, 55, 89, 94, 108, 124, 140, 161, 170, 182, 215, 248, 269, 287, 311, 319, 345, 386, 398, 410, 418, 438, 470, 475, 575, 576, 598, 605, 624, 640, 675, 687, 705, 728, 731, 747, 752, 809, 819, 828, 839, 865, 868, 900, 910, 945, 960, 962, 990, 997, 998, 1004, 1015, 1017, 1027, 1041, 1049, 1050, 1062, 1071, 1084, 1103, 1111, 1116, 1137, 1142, 1143, 1174, 1176, 1186, 1188, 1199, 1211, 1224, 1246, 1256, 1266, 1270, 1273, 1303, 1321, 1329, 1339, 1347, 1357, 1359, 1365, 1368, 1378, 1395, 1438, 1478, 1481, 1489, 1490, 1497, 1500, 1519, 1523, 1528, 1538, 1627, 1638, 1647, 1733, 3006, 3018, 3037, 3049, 3064, 3079, 3092, 3093, 3095, 3103, 3119, 3127, 3143, 3151, 3182, 3190, 3198, 3206, 3212, 3602, 3660
Zero-point energy: 234.2 kcal/mol
Entropy at 298.15 K (vibrations below 60 cm^-1 counted as 60): 624.8 J/(mol K)
Rotational constants (GHz): 0.447, 0.168, 0.147

45
CO[C@@H](Nc1nnn[nH]1)[C@@]12CCC[C@@H]1C[C@@H]2C(=O)c1ccccc1
C 0.3380 0.7126 1.0314
C -1.9771 1.0370 -0.3132
H -2.5682 -1.4735 -1.3445
C -2.5953 -1.2784 -0.2722
O 0.5346 2.0913 0.8232
H -3.4235 0.2123 1.0601
C 0.2227 -0.7486 -2.2329
C -1.1809 0.9648 2.9263
C -1.1701 -1.2122 0.2875
C 1.7221 2.5763 1.4345
C -1.5729 1.0925 -1.8042
H 2.4810 0.5242 -1.2460
H 0.1755 -0.4566 2.7515
N -3.0054 1.2254 3.9957
H -1.2748 2.9238 2.1223
C 2.6303 -0.5263 -1.4522
C 3.8816 -1.0917 -1.2278
H 1.0071 -3.2317 -2.6664
C 3.0625 -3.2150 -2.0182
H -1.2235 -1.3637 1.3667
N -2.8142 2.3402 3.3872
N -2.0094 0.3328 3.7285
H -4.0295 0.3582 -0.5923
C -0.6744 0.2166 0.0030
C -3.1495 0.1214 0.0058
H -1.5300 2.0876 -2.2394
H -0.5123 -1.9819 -0.1189
H 0.5839 1.2288 -1.4789
H 2.5976 2.0609 1.0312
N 0.0095 0.4862 2.4364
H 5.0668 -2.8770 -1.3219
C 4.0966 -2.4367 -1.5033
N -1.6482 2.2030 2.7146
C 1.8195 -2.6481 -2.2572
C -0.2039 0.4788 -1.4757
H 4.6867 -0.4821 -0.8423
H -2.0426 2.0185 0.1455
H 3.2292 -4.2606 -2.2346
H 1.6940 2.4354 2.5151
H 1.2799 0.1738 0.8720
O -0.5355 -1.3324 -2.9830
C 1.5899 -1.3005 -1.9686
H -3.1810 -2.0663 0.1972
H -2.1733 0.4467 -2.4417
H 1.7867 3.6342 1.1998